Reaction enthalpies from bond strengths (calculated, isolated molecules, 298.15 K, bond dissociation enthalpies in kcal/mol, machine-learned potential, ±0.5 kcal/mol)

CC#CCCCC=O + hydrogen chloride (Cl) -> CC#CCl + CCCC=O
Broken: C-C in CC#CCCCC=O 124.9, Cl-H in hydrogen chloride (Cl) 103.0
Formed: C-Cl in CC#CCl 109.7, C-H in CCCC=O 101.5
ΔH = 227.9 - 211.2 = 16.7 kcal/mol

CC#CCCCO + chlorine (ClCl) -> CC#CCCCl + OCCl
Broken: C-C in CC#CCCCO 88.1, Cl-Cl in chlorine (ClCl) 57.8
Formed: C-Cl in CC#CCCCl 85.5, C-Cl in OCCl 83.2
ΔH = 145.9 - 168.7 = -22.8 kcal/mol

CC#CCCC[N+](=O)[O-] + hydrogen ([H][H]) -> CCC[N+](=O)[O-] + propyne (C#CC)
Broken: C-C in CC#CCCC[N+](=O)[O-] 125.1, H-H in hydrogen ([H][H]) 104.1
Formed: C-H in CCC[N+](=O)[O-] 102.1, C-H in propyne (C#CC) 133.4
ΔH = 229.2 - 235.5 = -6.3 kcal/mol